**Heats of reaction (calculated, gas phase, 298.15 K, machine-learned potential, ±2 kJ/mol)**

reaction	heat of reaction (kJ/mol)
C1CC2CSCC2C1 + ClCl → ClC1CC2CSCC2C1 + Cl	-124.3
CSC=CC[SiH3] + Cl → CSC(Cl)CC[SiH3]	-50.0
C=C(C)C(C)C=O + [H][H] → C=C(C)C(C)CO	-74.2